## Isomers of C17H24F3N3O, computed (isolated molecules, 298.15 K, ±0.3 kcal/mol)

| isomer | enthalpy above the lowest of these (kcal/mol) |
| --- | --- |
| CC(C)[C@@H]1CC[C@@H](C(C)C)C1/C=C\c1nncc(OC(F)(F)F)n1 | 3.5 |
| CC(C)[C@H]1CC[C@@H](C(C)C)[C@@H]1/C=C/c1nncc(OC(F)(F)F)n1 | 0.0 |
| CC(C)[C@H]1CC[C@@H](C(C)C)[C@@H]1/C=C\c1nncc(OC(F)(F)F)n1 | 1.1 |
| CC(C)[C@@H]1CC[C@@H](C(C)C)C1/C=C/c1nncc(OC(F)(F)F)n1 | 0.6 |